# Calculated reaction enthalpies from bond strengths (isolated molecules, 298.15 K, bond dissociation enthalpies in kcal/mol, machine-learned potential, ±0.7 kcal/mol)

CC(C)c1cccc(S(=O)(=O)NC[N+](=O)[O-])c1 + ClCl → Cl + CC(C)c1cccc(S(=O)(=O)NC(Cl)[N+](=O)[O-])c1
Broken: H-C in CC(C)c1cccc(S(=O)(=O)NC[N+](=O)[O-])c1 90.7, Cl-Cl in ClCl 57.8
Formed: H-Cl in Cl 103.0, C-Cl in CC(C)c1cccc(S(=O)(=O)NC(Cl)[N+](=O)[O-])c1 69.2
ΔH = 148.5 - 172.2 = -23.7 kcal/mol